Deprotonation enthalpies of C=CN1CCCC1=O, computed (isolated molecules, 298.15 K, ±0.02 eV)

{"ion_formed": "C=CN1CC[CH-]C1=O", "atom": "C", "deprotonation_enthalpy_ev": 15.963}